# Conformers (calculated, isolated molecules, atoms numbered as in the SMILES, hydrogens last, machine-learned potential, ±0.4 kJ/mol)

## COc1ccc(C[C@H](C)OC(=O)CC(N)=O)cc1

conformer: shape | energy above the lowest (kJ/mol)
- 1: C1-O2-C3-C4 -1°; C5-C6-C7-C8 -95°; C6-C7-C8-C9 169°; C7-C8-O10-C11 -102°; C8-O10-C11-O12 -12°; hydrogen bond N15-H···O12 2.02 Å | 0.00
- 2: C1-O2-C3-C4 -179°; C5-C6-C7-C8 82°; C6-C7-C8-C9 176°; C7-C8-O10-C11 -100°; C8-O10-C11-O12 -9°; hydrogen bond N15-H···O12 1.95 Å | 10.59
- 3: C1-O2-C3-C4 1°; C5-C6-C7-C8 87°; C6-C7-C8-C9 -177°; C7-C8-O10-C11 -150°; C8-O10-C11-O12 -3°; hydrogen bond N15-H···O12 2.00 Å | 11.87
- 4: C1-O2-C3-C4 180°; C5-C6-C7-C8 89°; C6-C7-C8-C9 -177°; C7-C8-O10-C11 -155°; C8-O10-C11-O12 -1°; hydrogen bond N15-H···O12 1.96 Å | 12.53

## COCCC(=O)O/N=C\C1CCC1

- 1: C1-O2-C3-C4 -172°; O2-C3-C4-C5 75°; C3-C4-C5-O6 12°; C4-C5-O7-N8 -4°; C5-O7-N8-C9 179° | 0.00
- 2: C1-O2-C3-C4 -173°; O2-C3-C4-C5 68°; C3-C4-C5-O6 43°; C4-C5-O7-N8 -175°; C5-O7-N8-C9 -169° | 0.29
- 3: C1-O2-C3-C4 180°; O2-C3-C4-C5 179°; C3-C4-C5-O6 0°; C4-C5-O7-N8 179°; C5-O7-N8-C9 180° | 0.88
- 4: C1-O2-C3-C4 176°; O2-C3-C4-C5 59°; C3-C4-C5-O6 -135°; C4-C5-O7-N8 175°; C5-O7-N8-C9 171° | 3.18
- 5: C1-O2-C3-C4 -179°; O2-C3-C4-C5 177°; C3-C4-C5-O6 -97°; C4-C5-O7-N8 1°; C5-O7-N8-C9 177° | 3.50

## C=C(O)CC(N)=O

- 1: C1-C2-O3-H10 160°; C1-C2-C4-C5 -131°; C2-C4-C5-N6 130°; C4-C5-N6-H13 -178°; hydrogen bond O3-H···O7 1.86 Å | 0.00
- 2: C1-C2-O3-H10 -1°; C1-C2-C4-C5 109°; C2-C4-C5-N6 44°; C4-C5-N6-H13 -5° | 7.28

## CP(C)N1[C@H](C#N)S[C@@H](Sc2nc(F)ns2)[C@@H]2[C@H](C#N)C[C@H]21

- 1: C1-P2-N4-C5 40°; S8-C9-S10-C11 64°; C9-S10-C11-N12 59°; P2 on N4 equatorial; C6 on C5 axial; S10 on C9 equatorial; C18 on C17 equatorial; C21 on C22 equatorial | 0.00
- 2: C1-P2-N4-C5 40°; S8-C9-S10-C11 66°; C9-S10-C11-N12 58°; P2 on N4 equatorial; C6 on C5 axial; S10 on C9 equatorial; C18 on C17 equatorial; C21 on C22 equatorial | 0.08
- 3: C1-P2-N4-C5 40°; S8-C9-S10-C11 -85°; C9-S10-C11-N12 -10°; P2 on N4 equatorial; C6 on C5 axial; S10 on C9 equatorial; C18 on C17 equatorial; C21 on C22 equatorial | 2.65
- 4: C1-P2-N4-C5 -158°; S8-C9-S10-C11 -85°; C9-S10-C11-N12 -11°; P2 on N4 equatorial; C6 on C5 axial; S10 on C9 equatorial; C18 on C17 equatorial; C21 on C22 equatorial | 3.30
- 5: C1-P2-N4-C5 -158°; S8-C9-S10-C11 -169°; C9-S10-C11-N12 -81°; P2 on N4 equatorial; C6 on C5 axial; S10 on C9 equatorial; C18 on C17 equatorial; C21 on C22 equatorial | 5.45